## Calculated conformers (gas phase, atoms numbered as in the SMILES, hydrogens last, machine-learned potential, ±0.4 kJ/mol)

### COC[C@H]1C(=O)N[C@H]1[S@@](C)=O

conformer	shape	energy above the lowest (kJ/mol)
1	C1-O2-C3-C4 179°; O2-C3-C4-C5 -166°; N7-C8-S9-C10 -164°	0.00
2	C1-O2-C3-C4 169°; O2-C3-C4-C5 -162°; N7-C8-S9-C10 -62°	7.65
3	C1-O2-C3-C4 173°; O2-C3-C4-C5 -60°; N7-C8-S9-C10 175°	10.02

### COC[C@H]1C(=O)N[C@@H]1[S@](C)=O

conformer	shape	energy above the lowest (kJ/mol)
1	C1-O2-C3-C4 -180°; O2-C3-C4-C5 -171°; N7-C8-S9-C10 177°	0.00
2	C1-O2-C3-C4 172°; O2-C3-C4-C5 -56°; N7-C8-S9-C10 -180°	4.76
3	C1-O2-C3-C4 173°; O2-C3-C4-C5 -55°; N7-C8-S9-C10 56°	5.70
4	C1-O2-C3-C4 176°; O2-C3-C4-C5 -51°; N7-C8-S9-C10 -44°	8.84

### CCc1cccc(S)c1

conformer	shape	energy above the lowest (kJ/mol)
1	C1-C2-C3-C4 -86°; C6-C7-S8-H18 0°	0.00
2	C1-C2-C3-C4 -91°; C6-C7-S8-H18 178°	0.12

### COc1ccc(CCN)cc1

conformer	shape	energy above the lowest (kJ/mol)
1	C1-O2-C3-C4 -179°; C5-C6-C7-C8 -78°; C6-C7-C8-N9 -64°; C7-C8-N9-H21 63°	0.00
2	C1-O2-C3-C4 -180°; C5-C6-C7-C8 -89°; C6-C7-C8-N9 180°; C7-C8-N9-H21 -59°	3.72
3	C1-O2-C3-C4 0°; C5-C6-C7-C8 -102°; C6-C7-C8-N9 -71°; C7-C8-N9-H21 171°	8.08
4	C1-O2-C3-C4 -180°; C5-C6-C7-C8 -103°; C6-C7-C8-N9 -72°; C7-C8-N9-H21 171°	8.18

### CCO[C@H]1CC[C@H]2CCC[C@H]2C1

conformer	shape	energy above the lowest (kJ/mol)
1	C1-C2-O3-C4 179°; C2-O3-C4-C5 79°	0.00
2	C1-C2-O3-C4 -170°; C2-O3-C4-C5 173°	0.41
3	C1-C2-O3-C4 -179°; C2-O3-C4-C5 72°	1.28
4	C1-C2-O3-C4 -179°; C2-O3-C4-C5 159°	1.59
5	C1-C2-O3-C4 -84°; C2-O3-C4-C5 155°	6.05

### CCO[C@H]1CC[C@H]2CCC[C@@H]2C1

conformer	shape	energy above the lowest (kJ/mol)
1	C1-C2-O3-C4 171°; C2-O3-C4-C5 70°; O3 on C4 axial; C8 on C7 equatorial; C10 on C11 equatorial	0.00
2	C1-C2-O3-C4 -179°; C2-O3-C4-C5 160°; O3 on C4 axial; C8 on C7 equatorial; C10 on C11 equatorial	0.30
3	C1-C2-O3-C4 -84°; C2-O3-C4-C5 152°; O3 on C4 axial; C8 on C7 equatorial; C10 on C11 equatorial	5.22
4	C1-C2-O3-C4 -179°; C2-O3-C4-C5 169°	24.04